Computed reaction thermochemistry (isolated molecules, 298.15 K, ±0.03 eV)

reaction,reaction enthalpy (eV)
COCC(C)COC + ClCl -> COCC(C)(Cl)COC + Cl,-1.386
COCC(C)COC + ClCl -> COCC(C)C(Cl)OC + Cl,-1.527
COCC(C)COC + C -> COC + COCC(C)C,0.246
COCC(C)COC + C -> CC + COCCCOC,0.175
C#Cc1cccc(C2CC2)n1 + O[N+](=O)[O-] -> C#Cc1cc([N+](=O)[O-])cc(C2CC2)n1 + O,-1.215
C#Cc1cccc(C2CC2)n1 + [H][H] -> C#Cc1cccc(C(C)C)n1,-1.538
C#Cc1cccc(C2CC2)n1 + [H][H] -> C=Cc1cccc(C2CC2)n1,-1.906
C#Cc1cccc(C2CC2)n1 + [H][H] -> C#Cc1cccc(CCC)n1,-1.476
C#Cc1cccc(C2CC2)n1 + ClCl -> C#Cc1cccc(C2(Cl)CC2)n1 + Cl,-1.221
C#Cc1cccc(C2CC2)n1 + O[N+](=O)[O-] -> C#Cc1nc(C2CC2)ccc1[N+](=O)[O-] + O,-1.059
C#Cc1cccc(C2CC2)n1 + ClCl -> C#Cc1ccc(Cl)c(C2CC2)n1 + Cl,-1.218
COC(=O)c1ncc(C)cn1 + C -> COC=O + Cc1cnc(C)nc1,0.025
COC(=O)c1ncc(C)cn1 + ClCl -> Cc1cnc(C(=O)OCCl)nc1 + Cl,-1.152
COC(=O)c1ncc(C)cn1 + ClCl -> COC(=O)c1ncc(C)c(Cl)n1 + Cl,-1.365
COC(=O)c1ncc(C)cn1 + O -> CO + Cc1cnc(C(=O)O)nc1,0.114
COC(=O)c1ncc(C)cn1 + O[N+](=O)[O-] -> COC(=O)c1ncc(C)c([N+](=O)[O-])n1 + O,-1.109
COC(=O)c1ncc(C)cn1 + ClCl -> COC(=O)c1ncc(CCl)cn1 + Cl,-1.101
c1ccc(C2CCOCC2)cc1 + ClCl -> ClC1CC(c2ccccc2)CCO1 + Cl,-1.489
c1ccc(C2CCOCC2)cc1 + ClCl -> Clc1ccc(C2CCOCC2)cc1 + Cl,-1.279
c1ccc(C2CCOCC2)cc1 + ClCl -> ClC1COCCC1c1ccccc1 + Cl,-1.355
c1ccc(C2CCOCC2)cc1 + ClCl -> Clc1cccc(C2CCOCC2)c1 + Cl,-1.287
c1ccc(C2CCOCC2)cc1 + O[N+](=O)[O-] -> O=[N+]([O-])c1cccc(C2CCOCC2)c1 + O,-1.339
c1ccc(C2CCOCC2)cc1 + O[N+](=O)[O-] -> O=[N+]([O-])c1ccc(C2CCOCC2)cc1 + O,-1.343
C#CC(O)(CCC(=O)O)OC + CN -> C#CC(O)(CCC(=O)NC)OC + O,-0.364
C#CC(O)(CCC(=O)O)OC -> C#CC(O)(CC)OC + O=C=O,-0.296
C#CC(O)(CCC(=O)O)OC -> C#CC(=CCC(=O)O)OC + O,0.515
C#CC(O)(CCC(=O)O)OC + ClCl -> C#CC(O)(OC)C(Cl)CC(=O)O + Cl,-1.250
C#CC(O)(CCC(=O)O)OC + C -> C#C + COC(C)(O)CCC(=O)O,0.080
C#CC(O)(CCC(=O)O)OC + ClCl -> C#CC(O)(CC(Cl)C(=O)O)OC + Cl,-1.074
C#CC(O)(CCC(=O)O)OC + [H][H] -> C=CC(O)(CCC(=O)O)OC,-1.955
C#CC(O)(CCC(=O)O)OC + C -> C#CC(O)(CCC)OC + O=CO,0.425
CC(C)(C)c1nc([N+](=O)[O-])cs1 + ClCl -> CC(C)(C)c1nc([N+](=O)[O-])c(Cl)s1 + Cl,-0.892
CC(C)(C)c1nc([N+](=O)[O-])cs1 + C -> CC(C)C + Cc1nc([N+](=O)[O-])cs1,0.225
CC(C)(C)c1nc([N+](=O)[O-])cs1 + 3 [H][H] -> CC(C)(C)c1nc(N)cs1 + 2 O,-4.962
CC(C)(C)c1nc([N+](=O)[O-])cs1 + C -> CC + CC(C)c1nc([N+](=O)[O-])cs1,0.214
CC(C)(C)c1nc([N+](=O)[O-])cs1 + O[N+](=O)[O-] -> CC(C)(C)c1nc([N+](=O)[O-])c([N+](=O)[O-])s1 + O,-0.706
CC(C)(C)c1nc([N+](=O)[O-])cs1 + ClCl -> CC(C)(CCl)c1nc([N+](=O)[O-])cs1 + Cl,-1.248
CC(=O)c1cnc[nH]1 + ClCl -> CC(=O)c1cnc(Cl)[nH]1 + Cl,-1.168
CC(=O)c1cnc[nH]1 + ClCl -> O=C(CCl)c1cnc[nH]1 + Cl,-1.020
CC(=O)c1cnc[nH]1 + C#N -> CC(O)(C#N)c1cnc[nH]1,-0.128
CC(=O)c1cnc[nH]1 + ClCl -> CC(=O)c1[nH]cnc1Cl + Cl,-1.202
CC(=O)c1cnc[nH]1 + O[N+](=O)[O-] -> CC(=O)c1cnc([N+](=O)[O-])[nH]1 + O,-1.041
CC(=O)c1cnc[nH]1 + C -> CC + O=Cc1cnc[nH]1,0.443
CC(=O)c1cnc[nH]1 + O -> CC(O)(O)c1cnc[nH]1,0.016
CC(=O)c1cnc[nH]1 + NO -> CC(=NO)c1cnc[nH]1 + O,-0.445
O=C(CCO)N=CBr + ClCl -> O=C(N=CBr)C(Cl)CO + Cl,-1.136
O=C(CCO)N=CBr -> C=CC(=O)N=CBr + O,0.462
O=C(CCO)N=CBr + ClCl -> O=C(CC(O)Cl)N=CBr + Cl,-1.414
O=C(CCO)N=CBr -> O=CCC(=O)N=CBr + [H][H],0.939
O=C(CCO)N=CBr + [H][H] -> O=C(CCO)NCBr,-1.490
O=C(CCO)N=CBr + Cl -> O=C(CCO)N=CCl + Br,0.053
O=C(CCO)N=CBr + C -> CCC(=O)N=CBr + CO,0.301
O=C(CCO)N=CBr + C -> CC(=O)N=CBr + CCO,0.191